# Calculated electron affinities of radicals (isolated molecules, 298.15 K, ±2 kJ/mol)

| radical | anion | electron affinity (kJ/mol) |
| --- | --- | --- |
| [CH2]C(=O)NC1=CCCC1C(=C)C | C=C(C)C1CCC=C1NC([CH2-])=O | 171.6 |
| C=C(C)C1CCC=C1[N]C(C)=O | C=C(C)C1CCC=C1[N-]C(C)=O | 228.8 |
| [O]B(O)c1cccs1 | [O-]B(O)c1cccs1 | 331.0 |